# Conformers (computed, isolated molecules, atoms numbered as in the SMILES, hydrogens last, ±0.4 kJ/mol)

## S[C@H]1CCC=C[C@H]1CCl

| conformer | shape | energy above the lowest (kJ/mol) |
| --- | --- | --- |
| 1 | H10-S1-C2-C3 -67°; C6-C7-C8-Cl9 -174° | 0.0 |
| 2 | H10-S1-C2-C3 157°; C6-C7-C8-Cl9 -178° | 0.5 |
| 3 | H10-S1-C2-C3 -48°; C6-C7-C8-Cl9 -61° | 7.8 |
| 4 | H10-S1-C2-C3 168°; C6-C7-C8-Cl9 61° | 12.6 |
| 5 | H10-S1-C2-C3 -170°; C6-C7-C8-Cl9 -140° | 14.1 |

## N#CN1CCOCC1

| conformer | shape | energy above the lowest (kJ/mol) |
| --- | --- | --- |
| 1 | differs in other angles | 0.0 |
| 2 | differs in other angles | 1.9 |
| 3 | differs in other angles | 27.1 |

## CC(C)C(O)(O)CS

| conformer | shape | energy above the lowest (kJ/mol) |
| --- | --- | --- |
| 1 | C1-C2-C4-O5 -62°; C2-C4-O5-H16 -72°; C2-C4-O6-H17 -165°; C2-C4-C7-S8 169°; C4-C7-S8-H20 64° | 0.0 |
| 2 | C1-C2-C4-O5 176°; C2-C4-O5-H16 169°; C2-C4-O6-H17 70°; C2-C4-C7-S8 -172°; C4-C7-S8-H20 -63° | 0.8 |
| 3 | C1-C2-C4-O5 -63°; C2-C4-O5-H16 168°; C2-C4-O6-H17 70°; C2-C4-C7-S8 -175°; C4-C7-S8-H20 -62° | 1.3 |
| 4 | C1-C2-C4-O5 -174°; C2-C4-O5-H16 71°; C2-C4-O6-H17 174°; C2-C4-C7-S8 -169°; C4-C7-S8-H20 102° | 8.3 |
| 5 | C1-C2-C4-O5 -60°; C2-C4-O5-H16 174°; C2-C4-O6-H17 -54°; C2-C4-C7-S8 -56°; C4-C7-S8-H20 -57° | 10.4 |

## N#Cc1ccc(C(CC=O)CC=O)cc1

| conformer | shape | energy above the lowest (kJ/mol) |
| --- | --- | --- |
| 1 | C5-C6-C7-C8 55°; C6-C7-C8-C9 166°; C7-C8-C9-O10 0°; C6-C7-C11-C12 -69°; C7-C11-C12-O13 -8° | 0.0 |
| 2 | C5-C6-C7-C8 62°; C6-C7-C8-C9 68°; C7-C8-C9-O10 10°; C6-C7-C11-C12 -68°; C7-C11-C12-O13 -9° | 3.0 |
| 3 | C5-C6-C7-C8 -50°; C6-C7-C8-C9 -165°; C7-C8-C9-O10 -105°; C6-C7-C11-C12 73°; C7-C11-C12-O13 9° | 4.0 |
| 4 | C5-C6-C7-C8 -124°; C6-C7-C8-C9 152°; C7-C8-C9-O10 -5°; C6-C7-C11-C12 180°; C7-C11-C12-O13 -102° | 5.4 |
| 5 | C5-C6-C7-C8 -101°; C6-C7-C8-C9 73°; C7-C8-C9-O10 11°; C6-C7-C11-C12 -55°; C7-C11-C12-O13 134° | 5.7 |

## CS(=O)(=O)[C@H](CO)c1cc(CCO)c2ncncc2c1B(O)O

| conformer | shape | energy above the lowest (kJ/mol) |
| --- | --- | --- |
| 1 | C1-S2-C5-C6 177°; S2-C5-C6-O7 167°; C5-C6-O7-H30 -85°; S2-C5-C8-C9 63°; C9-C10-C11-C12 -98° | 0.0 |
| 2 | C1-S2-C5-C6 75°; S2-C5-C6-O7 175°; C5-C6-O7-H30 72°; S2-C5-C8-C9 104°; C9-C10-C11-C12 79° | 6.2 |
| 3 | C1-S2-C5-C6 -87°; S2-C5-C6-O7 166°; C5-C6-O7-H30 64°; S2-C5-C8-C9 -133°; C9-C10-C11-C12 -96° | 7.0 |
| 4 | C1-S2-C5-C6 60°; S2-C5-C6-O7 69°; C5-C6-O7-H30 -49°; S2-C5-C8-C9 75°; C9-C10-C11-C12 -95°; hydrogen bond O7-H···O4 1.98 Å | 13.3 |
| 5 | C1-S2-C5-C6 -176°; S2-C5-C6-O7 -81°; C5-C6-O7-H30 -74°; S2-C5-C8-C9 54°; C9-C10-C11-C12 -15°; hydrogen bond O13-H···O4 2.14 Å | 19.3 |

## N[C@](O)(Br)Cc1ccco1

| conformer | shape | energy above the lowest (kJ/mol) |
| --- | --- | --- |
| 1 | H11-N1-C2-O3 179°; N1-C2-O3-H13 -164°; N1-C2-C5-C6 54°; C2-C5-C6-C7 -79° | 0.0 |
| 2 | H11-N1-C2-O3 61°; N1-C2-O3-H13 169°; N1-C2-C5-C6 175°; C2-C5-C6-C7 -122° | 4.4 |
| 3 | H11-N1-C2-O3 -74°; N1-C2-O3-H13 -38°; N1-C2-C5-C6 -56°; C2-C5-C6-C7 -90° | 4.5 |
| 4 | H11-N1-C2-O3 -71°; N1-C2-O3-H13 -43°; N1-C2-C5-C6 54°; C2-C5-C6-C7 105° | 4.9 |
| 5 | H11-N1-C2-O3 176°; N1-C2-O3-H13 72°; N1-C2-C5-C6 -57°; C2-C5-C6-C7 122° | 6.8 |